## Conformers, computed (isolated molecules, atoms numbered as in the SMILES, hydrogens last, machine-learned potential, ±0.1 kcal/mol)

### C=C[C@H]1CO[C@](NOC(=O)N[C@H](O)C=O)([C@H](O)OC(F)(F)F)C1

conformer,shape,relative energy (kcal/mol)
1,C1-C2-C3-C4 121°; O5-C6-N7-O8 54°; C6-N7-O8-C9 -100°; N7-O8-C9-O10 -10°; O8-C9-N11-C12 165°; hydrogen bond N7-H···O10 2.04 Å; hydrogen bond O13-H···O15 2.02 Å; hydrogen bond O17-H···O5 2.16 Å,0.00
2,C1-C2-C3-C4 144°; O5-C6-N7-O8 65°; C6-N7-O8-C9 111°; N7-O8-C9-O10 -12°; O8-C9-N11-C12 159°; hydrogen bond O13-H···O15 2.03 Å,3.13
3,C1-C2-C3-C4 -127°; O5-C6-N7-O8 -61°; C6-N7-O8-C9 -98°; N7-O8-C9-O10 0°; O8-C9-N11-C12 -176°; hydrogen bond O17-H···O10 1.84 Å,3.76

### C=C[C@H]1CO[C@](NOC(=O)N[C@@H](O)C=O)([C@@H](O)OC(F)(F)F)C1

conformer,shape,relative energy (kcal/mol)
1,C1-C2-C3-C4 122°; O5-C6-N7-O8 60°; C6-N7-O8-C9 -109°; N7-O8-C9-O10 -3°; O8-C9-N11-C12 -163°; hydrogen bond N7-H···O10 2.02 Å; hydrogen bond O13-H···O15 2.04 Å; hydrogen bond O17-H···O5 2.17 Å,0.00
2,C1-C2-C3-C4 117°; O5-C6-N7-O8 -171°; C6-N7-O8-C9 -117°; N7-O8-C9-O10 11°; O8-C9-N11-C12 -160°; hydrogen bond O13-H···O15 2.04 Å; hydrogen bond O17-H···O5 2.14 Å,1.46
3,C1-C2-C3-C4 -126°; O5-C6-N7-O8 -46°; C6-N7-O8-C9 89°; N7-O8-C9-O10 14°; O8-C9-N11-C12 -175°; hydrogen bond N7-H···O10 2.09 Å; hydrogen bond O13-H···O15 2.03 Å,2.23
4,C1-C2-C3-C4 8°; O5-C6-N7-O8 60°; C6-N7-O8-C9 -103°; N7-O8-C9-O10 -10°; O8-C9-N11-C12 179°; hydrogen bond N7-H···O10 2.00 Å; hydrogen bond O13-H···O10 2.26 Å,2.25
5,C1-C2-C3-C4 8°; O5-C6-N7-O8 -46°; C6-N7-O8-C9 -107°; N7-O8-C9-O10 5°; O8-C9-N11-C12 5°; hydrogen bond O13-H···O15 2.00 Å; hydrogen bond O17-H···O10 1.90 Å,3.52

### C=C[C@H]1CO[C@@](NOC(=O)N[C@H](O)C=O)([C@H](O)OC(F)(F)F)C1

conformer,shape,relative energy (kcal/mol)
1,C1-C2-C3-C4 120°; O5-C6-N7-O8 44°; C6-N7-O8-C9 -93°; N7-O8-C9-O10 -11°; O8-C9-N11-C12 179°; hydrogen bond N7-H···O10 2.05 Å; hydrogen bond O13-H···O10 2.25 Å,0.00
2,C1-C2-C3-C4 -124°; O5-C6-N7-O8 -169°; C6-N7-O8-C9 -113°; N7-O8-C9-O10 -1°; O8-C9-N11-C12 10°; hydrogen bond O13-H···O15 2.06 Å; hydrogen bond O17-H···O10 1.98 Å,2.10
3,C1-C2-C3-C4 120°; O5-C6-N7-O8 -64°; C6-N7-O8-C9 105°; N7-O8-C9-O10 6°; O8-C9-N11-C12 163°; hydrogen bond N7-H···O10 2.03 Å; hydrogen bond O13-H···O15 2.04 Å,2.23
4,C1-C2-C3-C4 3°; O5-C6-N7-O8 -67°; C6-N7-O8-C9 -108°; N7-O8-C9-O10 -2°; O8-C9-N11-C12 -162°; hydrogen bond N7-H···O10 2.01 Å,4.52

### C=C[C@H]1CO[C@]2(C(=O)O)OCC[C@H]2S[C@@H]1O[C@@H](C)F

conformer,shape,relative energy (kcal/mol)
1,C1-C2-C3-C4 -126°; O5-C6-C7-O8 -166°; C6-C7-O9-H26 0°; S14-C15-O16-C17 52°; C15-O16-C17-C18 145°; hydrogen bond O9-H···O5 1.93 Å,0.00
2,C1-C2-C3-C4 -125°; O5-C6-C7-O8 -167°; C6-C7-O9-H26 0°; S14-C15-O16-C17 99°; C15-O16-C17-C18 -57°; hydrogen bond O9-H···O5 1.93 Å,1.62
3,C1-C2-C3-C4 23°; O5-C6-C7-O8 -164°; C6-C7-O9-H26 0°; S14-C15-O16-C17 140°; C15-O16-C17-C18 172°; hydrogen bond O9-H···O5 1.95 Å,2.23
4,C1-C2-C3-C4 131°; O5-C6-C7-O8 -3°; C6-C7-O9-H26 178°; S14-C15-O16-C17 101°; C15-O16-C17-C18 174°,3.67
5,C1-C2-C3-C4 -16°; O5-C6-C7-O8 -4°; C6-C7-O9-H26 178°; S14-C15-O16-C17 -45°; C15-O16-C17-C18 175°,4.33

### C=C[C@H]1CO[C@H]2CCC[C@@H]2[C@H]1OC(=O)[C@@H]1NC[C@H](OC)N1

conformer,shape,relative energy (kcal/mol)
1,C1-C2-C3-C4 128°; C10-C11-O12-C13 -164°; C11-O12-C13-O14 0°; O12-C13-C15-N16 -27°; C17-C18-O19-C20 179°; C2 on C3 axial; C7 on C6 equatorial; C9 on C10 equatorial; O12 on C11 equatorial,0.00
2,C1-C2-C3-C4 -5°; C10-C11-O12-C13 -97°; C11-O12-C13-O14 0°; O12-C13-C15-N16 -25°; C17-C18-O19-C20 -179°; C2 on C3 axial; C7 on C6 equatorial; C9 on C10 equatorial; O12 on C11 equatorial,1.42
3,C1-C2-C3-C4 -13°; C10-C11-O12-C13 -158°; C11-O12-C13-O14 -1°; O12-C13-C15-N16 177°; C17-C18-O19-C20 77°; C2 on C3 axial; C7 on C6 equatorial; C9 on C10 equatorial; O12 on C11 equatorial,2.38
4,C1-C2-C3-C4 2°; C10-C11-O12-C13 -100°; C11-O12-C13-O14 8°; O12-C13-C15-N16 169°; C17-C18-O19-C20 79°; hydrogen bond N16-H···O14 2.19 Å,6.17

### C=C[C@H]1CO[C@H]2CCC[C@@H]2[C@@H]1OC(=O)[C@H]1NC[C@H](OC)N1

conformer,shape,relative energy (kcal/mol)
1,C1-C2-C3-C4 143°; C10-C11-O12-C13 158°; C11-O12-C13-O14 2°; O12-C13-C15-N16 -25°; C17-C18-O19-C20 172°; C2 on C3 axial; C7 on C6 equatorial; C9 on C10 equatorial; O12 on C11 axial,0.00
2,C1-C2-C3-C4 -138°; C10-C11-O12-C13 99°; C11-O12-C13-O14 -2°; O12-C13-C15-N16 169°; C17-C18-O19-C20 80°; C2 on C3 axial; C7 on C6 equatorial; C9 on C10 equatorial; O12 on C11 axial,0.97
3,C1-C2-C3-C4 143°; C10-C11-O12-C13 158°; C11-O12-C13-O14 2°; O12-C13-C15-N16 70°; C17-C18-O19-C20 -70°; C2 on C3 axial; C7 on C6 equatorial; C9 on C10 equatorial; O12 on C11 axial; hydrogen bond N21-H···O14 2.24 Å,1.19
4,C1-C2-C3-C4 -138°; C10-C11-O12-C13 97°; C11-O12-C13-O14 -1°; O12-C13-C15-N16 -94°; C17-C18-O19-C20 176°; C2 on C3 axial; C7 on C6 equatorial; C9 on C10 equatorial; O12 on C11 axial,1.31
5,C1-C2-C3-C4 -10°; C10-C11-O12-C13 156°; C11-O12-C13-O14 5°; O12-C13-C15-N16 -33°; C17-C18-O19-C20 -54°; C2 on C3 axial; C7 on C6 equatorial; C9 on C10 equatorial; O12 on C11 axial,1.80